Effects of one substituent, computed (gas phase, 298.15 K, from a machine-learned potential, ±0.6 kcal/mol):

Bond dissociation enthalpy

| substituent | molecule | product | bond dissociation enthalpy (kcal/mol) |
| --- | --- | --- | --- |
| hydroxymethyl | C#CC(CO)NC(=O)c1ccccc1 | C#CC(CO)[N]C(=O)c1ccccc1 + [H] | 107.3 |
| methoxycarbonyl | C#CC(NC(=O)c1ccccc1)C(=O)OC | C#CC([N]C(=O)c1ccccc1)C(=O)OC + [H] | 108.8 |
| carboxy | C#CC(NC(=O)c1ccccc1)C(=O)O | C#CC([N]C(=O)c1ccccc1)C(=O)O + [H] | 107.8 |
| hydroxy | C#CC(O)NC(=O)c1ccccc1 | C#CC(O)[N]C(=O)c1ccccc1 + [H] | 109.8 |
| tert-butyl | C#CC(NC(=O)c1ccccc1)C(C)(C)C | C#CC([N]C(=O)c1ccccc1)C(C)(C)C + [H] | 106.9 |
| carbamoyl | C#CC(NC(=O)c1ccccc1)C(N)=O | C#CC([N]C(=O)c1ccccc1)C(N)=O + [H] | 108.9 |
| isopropyl | C#CC(NC(=O)c1ccccc1)C(C)C | C#CC([N]C(=O)c1ccccc1)C(C)C + [H] | 107.5 |
| fluoro | C#CC(F)NC(=O)c1ccccc1 | C#CC(F)[N]C(=O)c1ccccc1 + [H] | 109.3 |
| H | C#CCNC(=O)c1ccccc1 | C#CC[N]C(=O)c1ccccc1 + [H] | 107.0 |
| cyano | C#CC(C#N)NC(=O)c1ccccc1 | C#CC(C#N)[N]C(=O)c1ccccc1 + [H] | 108.2 |
| phenyl | C#CC(NC(=O)c1ccccc1)c1ccccc1 | C#CC([N]C(=O)c1ccccc1)c1ccccc1 + [H] | 106.6 |
| cyclopropyl | C#CC(NC(=O)c1ccccc1)C1CC1 | C#CC([N]C(=O)c1ccccc1)C1CC1 + [H] | 107.4 |
| amino | C#CC(N)NC(=O)c1ccccc1 | C#CC(N)[N]C(=O)c1ccccc1 + [H] | 107.1 |
| mercapto | C#CC(S)NC(=O)c1ccccc1 | C#CC(S)[N]C(=O)c1ccccc1 + [H] | 106.7 |
| ethyl | C#CC(CC)NC(=O)c1ccccc1 | C#CC(CC)[N]C(=O)c1ccccc1 + [H] | 107.6 |
| acetyl | C#CC(NC(=O)c1ccccc1)C(C)=O | C#CC([N]C(=O)c1ccccc1)C(C)=O + [H] | 107.9 |
| methyl | C#CC(C)NC(=O)c1ccccc1 | C#CC(C)[N]C(=O)c1ccccc1 + [H] | 107.4 |
| bromo | C#CC(Br)NC(=O)c1ccccc1 | C#CC(Br)[N]C(=O)c1ccccc1 + [H] | 107.4 |
| nitro | C#CC(NC(=O)c1ccccc1)[N+](=O)[O-] | C#CC([N]C(=O)c1ccccc1)[N+](=O)[O-] + [H] | 111.4 |
| acetoxy | C#CC(NC(=O)c1ccccc1)OC(C)=O | C#CC([N]C(=O)c1ccccc1)OC(C)=O + [H] | 110.2 |
| methoxy | C#CC(NC(=O)c1ccccc1)OC | C#CC([N]C(=O)c1ccccc1)OC + [H] | 108.2 |
| trifluoromethyl | C#CC(NC(=O)c1ccccc1)C(F)(F)F | C#CC([N]C(=O)c1ccccc1)C(F)(F)F + [H] | 108.4 |
| dimethylamino | C#CC(NC(=O)c1ccccc1)N(C)C | C#CC([N]C(=O)c1ccccc1)N(C)C + [H] | 107.1 |
| acetamido | C#CC(NC(C)=O)NC(=O)c1ccccc1 | C#CC([N]C(=O)c1ccccc1)NC(C)=O + [H] | 109.3 |
| formyl | C#CC(C=O)NC(=O)c1ccccc1 | C#CC(C=O)[N]C(=O)c1ccccc1 + [H] | 108.8 |
| vinyl | C#CC(C=C)NC(=O)c1ccccc1 | C#CC(C=C)[N]C(=O)c1ccccc1 + [H] | 107.4 |
| methylthio | C#CC(NC(=O)c1ccccc1)SC | C#CC([N]C(=O)c1ccccc1)SC + [H] | 105.1 |
| chloro | C#CC(Cl)NC(=O)c1ccccc1 | C#CC(Cl)[N]C(=O)c1ccccc1 + [H] | 109.0 |
| aminomethyl | C#CC(CN)NC(=O)c1ccccc1 | C#CC(CN)[N]C(=O)c1ccccc1 + [H] | 107.3 |
| ethynyl | C#CC(C#C)NC(=O)c1ccccc1 | C#CC(C#C)[N]C(=O)c1ccccc1 + [H] | 107.8 |
| methylsulfonyl | C#CC(NC(=O)c1ccccc1)S(C)(=O)=O | C#CC([N]C(=O)c1ccccc1)S(C)(=O)=O + [H] | 107.6 |

Proton affinity

| substituent | molecule | product | proton affinity (kcal/mol) |
| --- | --- | --- | --- |
| 2-thienyl | O=S(=O)(O)OCc1cccs1 | O=S(=O)([OH2+])OCc1cccs1 | 172.3 |
| cyclobutyl | O=S(=O)(O)OCC1CCC1 | O=S(=O)([OH2+])OCC1CCC1 | 167.9 |
| 4-fluorophenyl | O=S(=O)(O)OCc1ccc(F)cc1 | O=S(=O)([OH2+])OCc1ccc(F)cc1 | 170.8 |
| dihydroxyboryl | O=S(=O)(O)OCB(O)O | O=S(=O)([OH2+])OCB(O)O | 160.2 |
| benzyl | O=S(=O)(O)OCCc1ccccc1 | O=S(=O)([OH2+])OCCc1ccccc1 | 176.9 |
| 4-methoxyphenyl | COc1ccc(COS(=O)(=O)O)cc1 | COc1ccc(COS(=O)(=O)[OH2+])cc1 | 176.4 |
| vinyl | C=CCOS(=O)(=O)O | C=CCOS(=O)(=O)[OH2+] | 168.0 |
| cyclopropyl | O=S(=O)(O)OCC1CC1 | O=S(=O)([OH2+])OCC1CC1 | 170.5 |
| difluoromethyl | O=S(=O)(O)OCC(F)F | O=S(=O)([OH2+])OCC(F)F | 163.2 |
| 4-pyridyl | O=S(=O)(O)OCc1ccncc1 | O=S(=O)([OH2+])OCc1ccncc1 | 167.5 |
| methoxy | COCOS(=O)(=O)O | COCOS(=O)(=O)[OH2+] | 168.5 |
| fluoromethyl | O=S(=O)(O)OCCF | O=S(=O)([OH2+])OCCF | 168.0 |
| tert-butyl | CC(C)(C)COS(=O)(=O)O | CC(C)(C)COS(=O)(=O)[OH2+] | 168.1 |
| trifluoromethoxy | O=S(=O)(O)OCOC(F)(F)F | O=S(=O)([OH2+])OCOC(F)(F)F | 159.6 |
| cyanomethyl | N#CCCOS(=O)(=O)O | N#CCCOS(=O)(=O)[OH2+] | 170.7 |
| trimethylsilyl | C[Si](C)(C)COS(=O)(=O)O | C[Si](C)(C)COS(=O)(=O)[OH2+] | 169.9 |
| fluoro | O=S(=O)(O)OCF | O=S(=O)([OH2+])OCF | 157.8 |
| 4-chlorophenyl | O=S(=O)(O)OCc1ccc(Cl)cc1 | O=S(=O)([OH2+])OCc1ccc(Cl)cc1 | 170.9 |
| chloro | O=S(=O)(O)OCCl | O=S(=O)([OH2+])OCCl | 159.5 |
| trifluoromethyl | O=S(=O)(O)OCC(F)(F)F | O=S(=O)([OH2+])OCC(F)(F)F | 158.2 |
| 4-(trifluoromethyl)phenyl | O=S(=O)(O)OCc1ccc(C(F)(F)F)cc1 | O=S(=O)([OH2+])OCc1ccc(C(F)(F)F)cc1 | 168.3 |
| methyl | CCOS(=O)(=O)O | CCOS(=O)(=O)[OH2+] | 165.9 |
| mercapto | O=S(=O)(O)OCS | O=S(=O)([OH2+])OCS | 166.2 |
| phenyl | O=S(=O)(O)OCc1ccccc1 | O=S(=O)([OH2+])OCc1ccccc1 | 173.3 |
| propargyl | C#CCCOS(=O)(=O)O | C#CCCOS(=O)(=O)[OH2+] | 172.8 |
| 4-methylphenyl | Cc1ccc(COS(=O)(=O)O)cc1 | Cc1ccc(COS(=O)(=O)[OH2+])cc1 | 175.2 |
| ethynyl | C#CCOS(=O)(=O)O | C#CCOS(=O)(=O)[OH2+] | 166.3 |
| cyano | N#CCOS(=O)(=O)O | N#CCOS(=O)(=O)[OH2+] | 158.0 |
| 2-furyl | O=S(=O)(O)OCc1ccco1 | O=S(=O)([OH2+])OCc1ccco1 | 174.0 |
| phenoxy | O=S(=O)(O)OCOc1ccccc1 | O=S(=O)([OH2+])OCOc1ccccc1 | 170.6 |
| silyl | O=S(=O)(O)OC[SiH3] | O=S(=O)([OH2+])OC[SiH3] | 164.9 |
| H | COS(=O)(=O)O | COS(=O)(=O)[OH2+] | 162.4 |
| hydroxy | O=S(=O)(O)OCO | O=S(=O)([OH2+])OCO | 165.8 |
| bromo | O=S(=O)(O)OCBr | O=S(=O)([OH2+])OCBr | 162.4 |
| isopropenyl | C=C(C)COS(=O)(=O)O | C=C(C)COS(=O)(=O)[OH2+] | 169.5 |
| methylthio | CSCOS(=O)(=O)O | CSCOS(=O)(=O)[OH2+] | 171.0 |
| 4-cyanophenyl | N#Cc1ccc(COS(=O)(=O)O)cc1 | N#Cc1ccc(COS(=O)(=O)[OH2+])cc1 | 165.7 |
| chloromethyl | O=S(=O)(O)OCCCl | O=S(=O)([OH2+])OCCCl | 169.0 |
| ethyl | CCCOS(=O)(=O)O | CCCOS(=O)(=O)[OH2+] | 166.9 |
| propynyl | CC#CCOS(=O)(=O)O | CC#CCOS(=O)(=O)[OH2+] | 170.7 |